Calculated reaction enthalpies from bond strengths (isolated molecules, 298.15 K, bond dissociation enthalpies in kJ/mol, from a machine-learned potential, ±2 kJ/mol)

O=C(NCO)OCS + ammonia (N) → NC(=O)NCO + OCS: ΔH 11.8 kJ/mol
  broken: C-O in O=C(NCO)OCS 420.0, N-H in ammonia (N) 448.6
  formed: C-N in NC(=O)NCO 415.0, O-H in OCS 441.8